# Calculated geometry and vibrations (isolated molecules, Å, at the energy minimum)

## COP(=O)(C[C@H](O)C[N+](=O)[O-])OC, C5H12NO6P

25
COP(=O)(C[C@H](O)C[N+](=O)[O-])OC
C 1.34 0.06 0.19
O 0.97 -1.57 1.95
C 0.79 -1.73 -2.81
H -2.83 0.16 -0.76
P -0.10 -0.37 -0.78
C -2.28 0.99 -1.20
C -0.08 0.52 2.28
H -1.02 0.16 1.86
C 1.13 -0.20 1.68
H 0.14 -2.53 -2.47
O -1.15 2.57 2.06
H 1.81 -1.92 -2.49
O -0.92 0.97 -0.75
N -0.07 2.00 2.08
H -0.10 0.37 3.36
H 2.17 -0.57 -0.14
H 0.75 -1.65 -3.89
H 0.28 -1.90 1.36
H -2.31 0.94 -2.28
O -0.79 -1.56 -0.27
O 0.33 -0.47 -2.30
H 2.02 0.13 2.21
H 1.61 1.10 -0.00
O 1.02 2.55 1.98
H -2.70 1.94 -0.86

Frequencies (harmonic, cm-1): 36, 42, 51, 63, 83, 91, 102, 136, 170, 191, 204, 237, 262, 296, 366, 378, 410, 466, 490, 493, 599, 615, 648, 735, 744, 808, 840, 870, 897, 946, 1016, 1056, 1090, 1110, 1141, 1190, 1192, 1202, 1214, 1216, 1225, 1256, 1270, 1321, 1367, 1404, 1420, 1442, 1475, 1482, 1484, 1486, 1510, 1512, 1516, 1516, 1610, 3055, 3060, 3065, 3100, 3108, 3128, 3141, 3146, 3168, 3174, 3178, 3659
Zero-point energy: 514.2 kJ/mol
Entropy at 298.15 K (vibrations below 60 cm^-1 counted as 60): 524.0 J/(mol K)
Rotational constants (GHz): 1.059, 0.545, 0.442

## CP(C)(=O)C[C@H](O)CC(=O)O, C6H13O4P

24
CP(C)(=O)C[C@H](O)CC(=O)O
C 0.40 -2.43 -0.68
H -0.01 -2.44 -1.68
H 0.30 3.07 -0.92
H -0.19 3.74 0.65
H -2.23 1.90 -1.13
C 1.91 -2.35 -0.80
C -2.25 1.61 -0.08
C 0.29 2.90 0.16
O 2.50 -2.51 -1.84
O 0.25 -1.46 1.48
H 1.92 -1.93 1.04
H 0.15 -3.38 -0.19
H -0.11 0.17 -1.46
O -0.57 1.05 2.02
C -0.21 -1.30 0.14
H -0.01 -0.66 1.97
H 1.26 0.20 -0.34
P -0.59 1.39 0.57
O 2.57 -2.11 0.34
H 1.32 2.82 0.52
H -2.81 0.68 0.03
C 0.17 0.08 -0.41
H -1.30 -1.42 0.12
H -2.75 2.39 0.50

Frequencies (harmonic, cm-1): 47, 62, 72, 108, 168, 176, 207, 221, 249, 257, 298, 330, 357, 376, 410, 481, 544, 585, 688, 741, 751, 755, 782, 799, 821, 846, 861, 881, 922, 932, 959, 972, 1049, 1081, 1186, 1220, 1229, 1238, 1291, 1309, 1330, 1340, 1377, 1389, 1437, 1455, 1460, 1462, 1466, 1468, 1475, 1493, 1832, 3005, 3038, 3045, 3046, 3064, 3096, 3137, 3138, 3141, 3143, 3146, 3486, 3535
Zero-point energy: 516.0 kJ/mol
Entropy at 298.15 K (vibrations below 60 cm^-1 counted as 60): 467.5 J/(mol K)
Rotational constants (GHz): 1.799, 0.504, 0.489

## CP(C)(=O)C[C@H](O)CC(F)(F)F, C6H12F3O2P

24
CP(C)(=O)C[C@H](O)CC(F)(F)F
H -0.75 -1.78 -2.91
O 0.72 0.75 -2.38
C -0.58 1.56 1.88
H 2.13 -1.91 -2.71
H -1.68 -0.91 -1.69
C -1.41 0.60 2.69
C 2.08 -1.55 -1.68
O 0.18 2.33 -0.18
H -1.09 2.52 1.91
P 0.66 -0.46 -1.53
F -2.58 0.32 2.09
H 1.55 0.25 0.58
F -0.79 -0.58 2.89
C -0.78 -1.49 -1.86
H 0.39 2.09 -1.10
F -1.69 1.10 3.89
H -1.35 0.96 -0.01
C 0.55 -0.03 0.23
H 2.00 -2.39 -1.00
H 0.22 -0.89 0.80
C -0.37 1.18 0.42
H -0.79 -2.38 -1.24
H 2.98 -0.98 -1.46
H 0.39 1.67 2.38

Frequencies (harmonic, cm-1): 15, 42, 66, 101, 148, 176, 185, 209, 221, 251, 255, 292, 349, 358, 374, 391, 454, 493, 544, 578, 678, 687, 691, 750, 755, 805, 852, 863, 872, 892, 927, 958, 999, 1068, 1091, 1133, 1176, 1217, 1228, 1262, 1285, 1299, 1329, 1334, 1340, 1396, 1419, 1437, 1455, 1461, 1466, 1476, 1482, 1497, 2996, 3044, 3046, 3049, 3081, 3114, 3138, 3138, 3141, 3142, 3145, 3605
Zero-point energy: 488.8 kJ/mol
Entropy at 298.15 K (vibrations below 60 cm^-1 counted as 60): 487.2 J/(mol K)
Rotational constants (GHz): 1.501, 0.404, 0.374

## CS(=O)(=O)C[C@H](O)CBr, C4H9BrO3S

18
CS(=O)(=O)C[C@H](O)CBr
O 0.16 -1.65 -1.39
H -0.83 1.27 -0.05
H -2.25 -0.59 -1.82
O 1.90 2.20 -0.31
C -0.15 0.61 -0.57
O 2.29 -0.25 -0.24
H -0.43 -1.22 0.55
C 1.24 0.90 1.83
C -0.57 -0.86 -0.48
C -2.02 -1.05 -0.86
H -2.26 -2.10 -0.89
S 1.47 0.89 0.08
H 2.23 1.01 2.26
H -0.08 0.91 -1.62
H 1.09 -1.51 -1.20
Br -3.20 -0.24 0.45
H 0.61 1.74 2.11
H 0.80 -0.05 2.15

Frequencies (harmonic, cm-1): 41, 66, 111, 166, 186, 207, 264, 300, 337, 362, 388, 469, 480, 534, 566, 705, 717, 791, 860, 881, 970, 977, 1015, 1071, 1086, 1159, 1171, 1223, 1244, 1274, 1314, 1355, 1367, 1397, 1434, 1461, 1462, 1464, 1488, 3006, 3063, 3065, 3110, 3131, 3169, 3178, 3183, 3722
Zero-point energy: 364.8 kJ/mol
Entropy at 298.15 K (vibrations below 60 cm^-1 counted as 60): 430.7 J/(mol K)
Rotational constants (GHz): 1.833, 0.453, 0.400